## Acidities, computed (gas phase, 298.15 K, machine-learned potential, ±0.018 eV)

### NCCOCCc1ccccc1

ion formed	atom	deprotonation enthalpy (eV)
[NH-]CCOCCc1ccccc1	N	16.845

### NCCOCCl

ion formed	atom	deprotonation enthalpy (eV)
[NH-]CCOCCl	N	16.747

### NCCOCF

ion formed	atom	deprotonation enthalpy (eV)
[NH-]CCOCF	N	16.852